Computed positions (Å), a relaxed molecule. Atoms in no particular order

atom x y z
H1 -0.909 -0.785 1.916
H2 3.405 2.395 2.109
H3 -0.089 -1.266 -2.241
C4 -2.781 -3.099 -2.583
H5 -2.589 0.237 -2.233
C6 -1.376 -0.349 -0.698
C7 0.900 0.307 2.239
H8 2.531 2.107 -0.115
H9 -2.253 -0.655 -0.140
C10 -0.155 -0.154 1.464
N11 -1.599 0.247 -2.018
H12 2.799 1.591 3.429
C13 -1.119 -1.145 -1.937
H14 0.965 0.031 3.284
N15 2.977 1.546 2.440
C16 -0.259 0.186 0.117
C17 1.881 1.126 1.680
C18 1.777 1.470 0.330
H19 0.636 1.295 -1.477
C20 -2.013 -2.217 -2.287
H21 -3.449 -3.880 -2.843
C22 0.720 1.008 -0.438

Bonds of each atom but hydrogen, with their lengths:
C4: C20 1.206, H21 1.060
C6: H9 1.084, N11 1.465, C13 1.495, C16 1.483
C7: C10 1.388, H14 1.083, C17 1.395
C10: H1 1.082, C7 1.388, C16 1.393
N11: H5 1.013, C6 1.465, C13 1.475
C13: H3 1.081, C6 1.495, N11 1.475, C20 1.439
N15: H2 1.007, H12 1.006, C17 1.398
C16: C6 1.483, C10 1.393, C22 1.394
C17: C7 1.395, N15 1.398, C18 1.397
C18: H8 1.083, C17 1.397, C22 1.386
C20: C4 1.206, C13 1.439
C22: C16 1.394, C18 1.386, H19 1.081

Triple bond: C4#C20
Aromatic bonds: C7:C10, C7:C17, C10:C16, C16:C22, C17:C18, C18:C22

SMILES: C#C[C@H]1N[C@@H]1c1ccc(N)cc1

Atoms in the order of the SMILES: C4, C20, C13, N11, C6, C16, C10, C7, C17, N15, C18, C22